Conformers, computed (gas phase, atoms numbered as in the SMILES, hydrogens last, ±0.4 kJ/mol):

**CC(C)[C@]1(NC(=O)c2c[nH]cc2S(N)(=O)=O)CCC[C@@H]1C**

conformer: shape | energy above the lowest (kJ/mol)
1: C1-C2-C4-N5 -59°; C2-C4-N5-C6 -86°; C4-N5-C6-O7 -1°; N5-C6-C8-C9 43°; C11-C12-S13-N14 120°; hydrogen bond N14-H···O7 1.99 Å | 0.0
2: C1-C2-C4-N5 60°; C2-C4-N5-C6 -174°; C4-N5-C6-O7 5°; N5-C6-C8-C9 -160°; C11-C12-S13-N14 -115°; hydrogen bond N5-H···O15 1.95 Å | 8.3
3: C1-C2-C4-N5 162°; C2-C4-N5-C6 -68°; C4-N5-C6-O7 3°; N5-C6-C8-C9 -160°; C11-C12-S13-N14 9°; hydrogen bond N5-H···O16 2.01 Å | 16.8
4: C1-C2-C4-N5 -179°; C2-C4-N5-C6 -170°; C4-N5-C6-O7 4°; N5-C6-C8-C9 -40°; C11-C12-S13-N14 -121°; hydrogen bond N14-H···O7 1.98 Å | 17.9
5: C1-C2-C4-N5 -26°; C2-C4-N5-C6 -69°; C4-N5-C6-O7 -1°; N5-C6-C8-C9 164°; C11-C12-S13-N14 -11°; hydrogen bond N5-H···O16 1.99 Å | 18.4

**NCCOC(=O)c1cccc(C(=O)O)c1**

1: H16-N1-C2-C3 65°; N1-C2-C3-O4 -65°; C2-C3-O4-C5 -179°; C3-O4-C5-O6 1°; O4-C5-C7-C8 -178° | 0.0
2: H16-N1-C2-C3 -57°; N1-C2-C3-O4 62°; C2-C3-O4-C5 -177°; C3-O4-C5-O6 0°; O4-C5-C7-C8 -179° | 0.8
3: H16-N1-C2-C3 180°; N1-C2-C3-O4 63°; C2-C3-O4-C5 85°; C3-O4-C5-O6 1°; O4-C5-C7-C8 177° | 1.3
4: H16-N1-C2-C3 -179°; N1-C2-C3-O4 -65°; C2-C3-O4-C5 -180°; C3-O4-C5-O6 0°; O4-C5-C7-C8 -2° | 1.7
5: H16-N1-C2-C3 61°; N1-C2-C3-O4 63°; C2-C3-O4-C5 -177°; C3-O4-C5-O6 0°; O4-C5-C7-C8 3° | 1.9